## Computed electron affinities of radicals (isolated molecules, 298.15 K, from a machine-learned potential, ±0.02 eV)

radical: anion, electron affinity (eV)
C[CH]C(=O)N(C)CO: C[CH-]C(=O)N(C)CO, 1.728
CN(C)C1[CH]C(=O)N(Cl)CC1: CN(C)C1[CH-]C(=O)N(Cl)CC1, 2.063
CC(CC(N)=O)(C[N+](=O)[O-])c1c([O])ccn1CO: CC(CC(N)=O)(C[N+](=O)[O-])c1c([O-])ccn1CO, 2.312
CC([CH]C(N)=O)(C[N+](=O)[O-])c1c(O)ccn1CO: CC([CH-]C(N)=O)(C[N+](=O)[O-])c1c(O)ccn1CO, 2.499
CCC(=O)N(C)C[O]: CCC(=O)N(C)C[O-], 2.595
NC(=O)[CH]C(=O)C=CCC1CC1: NC(=O)[CH-]C(=O)C=CCC1CC1, 2.863
[NH]C(=O)CC(=O)C=CCC1CC1: [NH-]C(=O)CC(=O)C=CCC1CC1, 3.164
CC(CC([NH])=O)(C[N+](=O)[O-])c1c(O)ccn1CO: CC(CC([NH-])=O)(C[N+](=O)[O-])c1c(O)ccn1CO, 3.322
CC(CC(N)=O)(C[N+](=O)[O-])c1c(O)ccn1C[O]: CC(CC(N)=O)(C[N+](=O)[O-])c1c(O)ccn1C[O-], 3.427